# Calculated heats of reaction (gas phase, 298.15 K, from a machine-learned potential, ±0.6 kcal/mol)

reaction: heat of reaction (kcal/mol) | Gibbs energy of reaction (kcal/mol)
- CC(CCC=O)[N+](=O)[O-] + O = CC(CCC(O)O)[N+](=O)[O-]: -6.5 | 4.6
- CC(CCC=O)[N+](=O)[O-] + C#N = CC(CCC(O)C#N)[N+](=O)[O-]: -12.8 | -0.8